# Conformers (calculated, isolated molecules, atoms numbered as in the SMILES, hydrogens last, ±0.4 kJ/mol)

## CS(=O)(=O)[C@H]1CCC[C@H]2N[C@H]3CCC[C@@H]3C[C@@H]2NC1

conformer	shape	energy above the lowest (kJ/mol)
1	C1-S2-C5-C6 52°; C8 on C9 equatorial; C12 on C11 equatorial; C14 on C15 equatorial; N18 on C17 equatorial	0.00
2	C1-S2-C5-C6 165°; C8 on C9 equatorial; C12 on C11 equatorial; C14 on C15 equatorial; N18 on C17 equatorial	0.11
3	C1-S2-C5-C6 164°; C8 on C9 equatorial; C12 on C11 equatorial; C14 on C15 equatorial; N18 on C17 equatorial	3.79
4	C1-S2-C5-C6 -78°; C8 on C9 equatorial; C12 on C11 equatorial; C14 on C15 equatorial; N18 on C17 equatorial	6.09
5	C1-S2-C5-C6 57°; C8 on C9 equatorial; C12 on C11 equatorial; C14 on C15 equatorial; N18 on C17 equatorial	8.02

## CS(=O)(=O)[C@H]1CCC[C@H]2OCC[C@H]2CC1

conformer	shape	energy above the lowest (kJ/mol)
1	C1-S2-C5-C6 66°	0.00
2	C1-S2-C5-C6 -65°	0.09
3	C1-S2-C5-C6 -62°	11.28
4	C1-S2-C5-C6 59°	12.10
5	C1-S2-C5-C6 177°	12.85

## CS(=O)(=O)[C@H]1CCC[C@H]2SCN[C@H](C(=O)CC3CCCC3)[C@@H]21

conformer	shape	energy above the lowest (kJ/mol)
1	C1-S2-C5-C6 -78°; N12-C13-C14-O15 14°; C13-C14-C16-C17 -175°; C14-C16-C17-C18 172°; hydrogen bond N12-H···O15 2.11 Å	0.00
2	C1-S2-C5-C6 51°; N12-C13-C14-O15 -154°; C13-C14-C16-C17 167°; C14-C16-C17-C18 -62°	4.03
3	C1-S2-C5-C6 144°; N12-C13-C14-O15 -110°; C13-C14-C16-C17 180°; C14-C16-C17-C18 -63°	12.72
4	C1-S2-C5-C6 -73°; N12-C13-C14-O15 -92°; C13-C14-C16-C17 -92°; C14-C16-C17-C18 -173°	17.69

## CS(=O)(=O)[C@H]1CCCC[C@H]1C(=O)Nc1ncncn1

conformer	shape	energy above the lowest (kJ/mol)
1	C1-S2-C5-C6 -32°; C9-C10-C11-O12 97°; C10-C11-N13-C14 -7°; C11-N13-C14-N15 9°; S2 on C5 equatorial; C11 on C10 axial	0.00
2	C1-S2-C5-C6 -84°; C9-C10-C11-O12 22°; C10-C11-N13-C14 -2°; C11-N13-C14-N15 -176°; S2 on C5 axial; C11 on C10 equatorial	9.40
3	C1-S2-C5-C6 127°; C9-C10-C11-O12 172°; C10-C11-N13-C14 179°; C11-N13-C14-N15 -170°; S2 on C5 axial; C11 on C10 equatorial	13.07
4	C1-S2-C5-C6 74°; C9-C10-C11-O12 38°; C10-C11-N13-C14 -175°; C11-N13-C14-N15 -18°; S2 on C5 equatorial; C11 on C10 axial; hydrogen bond N13-H···O3 2.24 Å	13.39

## CS(=O)(=O)[C@H]1CCCC[C@@H]1C(=O)Nc1ncncn1

conformer	shape	energy above the lowest (kJ/mol)
1	C1-S2-C5-C6 127°; C9-C10-C11-O12 -90°; C10-C11-N13-C14 5°; C11-N13-C14-N15 170°; S2 on C5 equatorial; C11 on C10 equatorial	0.00
2	C1-S2-C5-C6 83°; C9-C10-C11-O12 -76°; C10-C11-N13-C14 13°; C11-N13-C14-N15 -18°; S2 on C5 equatorial; C11 on C10 equatorial	5.28
3	C1-S2-C5-C6 86°; C9-C10-C11-O12 -72°; C10-C11-N13-C14 -179°; C11-N13-C14-N15 23°; S2 on C5 equatorial; C11 on C10 equatorial	17.65
4	C1-S2-C5-C6 79°; C9-C10-C11-O12 -87°; C10-C11-N13-C14 1°; C11-N13-C14-N15 -11°	19.00
5	C1-S2-C5-C6 175°; C9-C10-C11-O12 -99°; C10-C11-N13-C14 3°; C11-N13-C14-N15 179°	21.21

## CS(=O)(=O)[C@H]1CCCC[C@H]1NC(=O)N[C@@]1(N)[C@H](S)[C@H]2CCC[C@H]21

conformer	shape	energy above the lowest (kJ/mol)
1	C1-S2-C5-C6 -173°; C9-C10-N11-C12 -86°; C10-N11-C12-O13 15°; N11-C12-N14-C15 166°; C12-N14-C15-N16 -65°; S2 on C5 equatorial; N11 on C10 axial; hydrogen bond N11-H···O3 2.07 Å	0.00
2	C1-S2-C5-C6 82°; C9-C10-N11-C12 -157°; C10-N11-C12-O13 14°; N11-C12-N14-C15 -166°; C12-N14-C15-N16 -62°; S2 on C5 axial; N11 on C10 equatorial; hydrogen bond N11-H···O4 2.08 Å; hydrogen bond N16-H···O13 2.26 Å	4.33
3	C1-S2-C5-C6 -57°; C9-C10-N11-C12 -83°; C10-N11-C12-O13 -12°; N11-C12-N14-C15 167°; C12-N14-C15-N16 72°; S2 on C5 equatorial; N11 on C10 axial	10.49
4	C1-S2-C5-C6 -58°; C9-C10-N11-C12 -85°; C10-N11-C12-O13 -13°; N11-C12-N14-C15 164°; C12-N14-C15-N16 -69°; S2 on C5 equatorial; N11 on C10 axial	16.73
5	C1-S2-C5-C6 152°; C9-C10-N11-C12 -96°; C10-N11-C12-O13 -17°; N11-C12-N14-C15 163°; C12-N14-C15-N16 -69°; hydrogen bond N11-H···O4 2.22 Å	25.02